**Computed conformers (gas phase, atoms numbered as in the SMILES, hydrogens last, ±0.4 kJ/mol)**

**C#CNC(=O)NC(C)=O**

| conformer | shape | ΔE (kJ/mol) |
| --- | --- | --- |
| 1 | C2-N3-C4-O5 0°; N3-C4-N6-C7 0°; C4-N6-C7-C8 -179°; hydrogen bond N3-H···O9 1.84 Å | 0.00 |
| 2 | C2-N3-C4-O5 179°; N3-C4-N6-C7 -180°; C4-N6-C7-C8 -1° | 8.60 |
| 3 | C2-N3-C4-O5 0°; N3-C4-N6-C7 179°; C4-N6-C7-C8 -1° | 25.34 |

**C#CNC(=O)NC(N)=O**

| conformer | shape | ΔE (kJ/mol) |
| --- | --- | --- |
| 1 | C2-N3-C4-O5 179°; N3-C4-N6-C7 180°; C4-N6-C7-N8 0°; N6-C7-N8-H13 1°; hydrogen bond N8-H···O5 1.94 Å | 0.00 |
| 2 | C2-N3-C4-O5 1°; N3-C4-N6-C7 2°; C4-N6-C7-N8 178°; N6-C7-N8-H13 169°; hydrogen bond N3-H···O9 1.84 Å | 12.27 |
| 3 | C2-N3-C4-O5 -1°; N3-C4-N6-C7 -179°; C4-N6-C7-N8 -2°; N6-C7-N8-H13 2°; hydrogen bond N8-H···O5 1.93 Å | 16.63 |

**C#CNC(=O)N[C@H]1CO1**

| conformer | shape | ΔE (kJ/mol) |
| --- | --- | --- |
| 1 | C2-N3-C4-O5 179°; N3-C4-N6-C7 171°; C4-N6-C7-C8 -180° | 0.00 |
| 2 | C2-N3-C4-O5 -1°; N3-C4-N6-C7 28°; C4-N6-C7-C8 -145°; hydrogen bond N3-H···O9 2.15 Å | 15.89 |
| 3 | C2-N3-C4-O5 -2°; N3-C4-N6-C7 169°; C4-N6-C7-C8 -176° | 19.01 |
| 4 | C2-N3-C4-O5 -150°; N3-C4-N6-C7 20°; C4-N6-C7-C8 174° | 20.57 |

**C#CNC(=O)NCC(C)=O**

| conformer | shape | ΔE (kJ/mol) |
| --- | --- | --- |
| 1 | C2-N3-C4-O5 -178°; N3-C4-N6-C7 -167°; C4-N6-C7-C8 78°; N6-C7-C8-C9 -167° | 0.00 |
| 2 | C2-N3-C4-O5 180°; N3-C4-N6-C7 179°; C4-N6-C7-C8 93°; N6-C7-C8-C9 -30° | 2.65 |
| 3 | C2-N3-C4-O5 -1°; N3-C4-N6-C7 172°; C4-N6-C7-C8 -157°; N6-C7-C8-C9 -175° | 10.95 |
| 4 | C2-N3-C4-O5 -2°; N3-C4-N6-C7 177°; C4-N6-C7-C8 -87°; N6-C7-C8-C9 28° | 23.23 |
| 5 | C2-N3-C4-O5 -180°; N3-C4-N6-C7 -1°; C4-N6-C7-C8 -179°; N6-C7-C8-C9 180° | 23.35 |

**C#CNC(=O)NN(C)C**

| conformer | shape | ΔE (kJ/mol) |
| --- | --- | --- |
| 1 | C2-N3-C4-O5 -2°; N3-C4-N6-N7 19°; C4-N6-N7-C8 -143° | 0.00 |
| 2 | C2-N3-C4-O5 179°; N3-C4-N6-N7 -179°; C4-N6-N7-C8 -64° | 4.02 |
| 3 | C2-N3-C4-O5 -180°; N3-C4-N6-N7 -170°; C4-N6-N7-C8 87° | 12.14 |
| 4 | C2-N3-C4-O5 152°; N3-C4-N6-N7 -33°; C4-N6-N7-C8 141° | 15.15 |
| 5 | C2-N3-C4-O5 3°; N3-C4-N6-N7 -173°; C4-N6-N7-C8 -71° | 21.93 |

**C#CNC(=O)NOC**

| conformer | shape | ΔE (kJ/mol) |
| --- | --- | --- |
| 1 | C2-N3-C4-O5 1°; N3-C4-N6-O7 22°; C4-N6-O7-C8 -125° | 0.00 |
| 2 | C2-N3-C4-O5 -178°; N3-C4-N6-O7 -161°; C4-N6-O7-C8 -94° | 3.28 |
| 3 | C2-N3-C4-O5 1°; N3-C4-N6-O7 -26°; C4-N6-O7-C8 -77° | 6.71 |
| 4 | C2-N3-C4-O5 160°; N3-C4-N6-O7 -38°; C4-N6-O7-C8 135° | 9.67 |
| 5 | C2-N3-C4-O5 3°; N3-C4-N6-O7 -165°; C4-N6-O7-C8 -94° | 17.97 |